Computed heats of reaction (isolated molecules, 298.15 K, ±0.7 kcal/mol)

reaction: type; ΔH (kcal/mol)
- C[Si](C)(C)c1ccc(Cl)s1 + hydrogen chloride, Cl ⇌ 2-trimethylsilylthiophene, C[Si](C)(C)c1cccs1 + chlorine, ClCl: reverse of the chlorination of the aromatic ring; 25.7
- C[Si](C)(C)c1sccc1[N+](=O)[O-] + water, O ⇌ 2-trimethylsilylthiophene, C[Si](C)(C)c1cccs1 + nitric acid, O[N+](=O)[O-]: reverse of the nitration of the aromatic ring with nitric acid; 31.3
- C[Si](C)(C)c1cc([N+](=O)[O-])cs1 + water, O ⇌ 2-trimethylsilylthiophene, C[Si](C)(C)c1cccs1 + nitric acid, O[N+](=O)[O-]: reverse of the nitration of the aromatic ring with nitric acid; 29.3
- C[Si](C)(C)c1sccc1Cl + hydrogen chloride, Cl ⇌ 2-trimethylsilylthiophene, C[Si](C)(C)c1cccs1 + chlorine, ClCl: reverse of the chlorination of the aromatic ring; 29.3
- Cc1sc(-c2ccc(C(F)(F)F)cc2)cc1Cl + hydrogen chloride, Cl ⇌ Cc1ccc(-c2ccc(C(F)(F)F)cc2)s1 + chlorine, ClCl: reverse of the chlorination of the aromatic ring; 28.4
- Cc1sc(-c2ccc(C(F)(F)F)cc2)cc1[N+](=O)[O-] + water, O ⇌ Cc1ccc(-c2ccc(C(F)(F)F)cc2)s1 + nitric acid, O[N+](=O)[O-]: reverse of the nitration of the aromatic ring with nitric acid; 29.1
- Cc1ccc(-c2ccc(C(F)(F)F)c([N+](=O)[O-])c2)s1 + water, O ⇌ Cc1ccc(-c2ccc(C(F)(F)F)cc2)s1 + nitric acid, O[N+](=O)[O-]: reverse of the nitration of the aromatic ring with nitric acid; 22.2
- Cc1ccc(-c2ccc(C(F)(F)F)c(Cl)c2)s1 + hydrogen chloride, Cl ⇌ Cc1ccc(-c2ccc(C(F)(F)F)cc2)s1 + chlorine, ClCl: reverse of the chlorination of the aromatic ring; 26.2
- Cc1ccc(-c2ccc(C)s2)c([N+](=O)[O-])c1 + water, O ⇌ Cc1ccc(-c2ccc(C)s2)cc1 + nitric acid, O[N+](=O)[O-]: reverse of the nitration of the aromatic ring with nitric acid; 25.7
- Cc1ccc(-c2sc(C)cc2Cl)cc1 + hydrogen chloride, Cl ⇌ Cc1ccc(-c2ccc(C)s2)cc1 + chlorine, ClCl: reverse of the chlorination of the aromatic ring; 27.6
- Cc1ccc(-c2ccc(CCl)s2)cc1 + hydrogen chloride, Cl ⇌ Cc1ccc(-c2ccc(C)s2)cc1 + chlorine, ClCl: reverse of the chlorination of a saturated carbon; 26.7
- Cc1ccc(-c2cc([N+](=O)[O-])c(C)s2)cc1 + water, O ⇌ Cc1ccc(-c2ccc(C)s2)cc1 + nitric acid, O[N+](=O)[O-]: reverse of the nitration of the aromatic ring with nitric acid; 30.1
- Cc1ccc(-c2ccccc2Cl)s1 + hydrogen chloride, Cl ⇌ Cc1ccc(-c2ccccc2)s1 + chlorine, ClCl: reverse of the chlorination of the aromatic ring; 27.3
- ClCc1ccc(-c2ccccc2)s1 + hydrogen chloride, Cl ⇌ Cc1ccc(-c2ccccc2)s1 + chlorine, ClCl: reverse of the chlorination of a saturated carbon; 26.6
- Cc1sc(-c2ccccc2)cc1[N+](=O)[O-] + water, O ⇌ Cc1ccc(-c2ccccc2)s1 + nitric acid, O[N+](=O)[O-]: reverse of the nitration of the aromatic ring with nitric acid; 29.9
- Cc1ccc(-c2ccc(Cl)cc2)s1 + hydrogen chloride, Cl ⇌ Cc1ccc(-c2ccccc2)s1 + chlorine, ClCl: reverse of the chlorination of the aromatic ring; 29.4
- Cc1ccc(Cl)s1 + hydrogen bromide, Br ⇌ Cc1ccc(Br)s1 + hydrogen chloride, Cl: reverse of the exchange of bromine for chlorine; -1.7
- ClCc1ccc(Br)s1 + hydrogen chloride, Cl ⇌ Cc1ccc(Br)s1 + chlorine, ClCl: reverse of the chlorination of a saturated carbon; 26.1
- Cc1sc(Br)cc1[N+](=O)[O-] + water, O ⇌ Cc1ccc(Br)s1 + nitric acid, O[N+](=O)[O-]: reverse of the nitration of the aromatic ring with nitric acid; 28.6
- Cc1cc(Cl)c(Br)s1 + hydrogen chloride, Cl ⇌ Cc1ccc(Br)s1 + chlorine, ClCl: reverse of the chlorination of the aromatic ring; 27.3
- Cc1cc([N+](=O)[O-])c(C#N)s1 + water, O ⇌ Cc1ccc(C#N)s1 + nitric acid, O[N+](=O)[O-]: reverse of the nitration of the aromatic ring with nitric acid; 23.8
- Cc1cc(Cl)c(C#N)s1 + hydrogen chloride, Cl ⇌ Cc1ccc(C#N)s1 + chlorine, ClCl: reverse of the chlorination of the aromatic ring; 26.6
- hydrogen cyanide, C#N + Cc1ccc(C)s1 ⇌ Cc1ccc(C#N)s1 + methane, C: reverse of the exchange of groups with methane; -8.1
- Cc1ccc(C(N)=O)s1 ⇌ Cc1ccc(C#N)s1 + water, O: reverse of the addition of water to the C≡N bond; 18.7
- Cc1ccc(C(C)(C)CCl)s1 + hydrogen chloride, Cl ⇌ Cc1ccc(C(C)(C)C)s1 + chlorine, ClCl: reverse of the chlorination of a saturated carbon; 28.7
- Cc1cc([N+](=O)[O-])c(C(C)(C)C)s1 + water, O ⇌ Cc1ccc(C(C)(C)C)s1 + nitric acid, O[N+](=O)[O-]: reverse of the nitration of the aromatic ring with nitric acid; 26.1
- Cc1sc(C(C)(C)C)cc1[N+](=O)[O-] + water, O ⇌ Cc1ccc(C(C)(C)C)s1 + nitric acid, O[N+](=O)[O-]: reverse of the nitration of the aromatic ring with nitric acid; 30.6
- CC(C)(C)c1ccc(CCl)s1 + hydrogen chloride, Cl ⇌ Cc1ccc(C(C)(C)C)s1 + chlorine, ClCl: reverse of the chlorination of a saturated carbon; 26.8
- Cc1ccc(C)s1 + fluoroform, FC(F)F ⇌ Cc1ccc(C(F)(F)F)s1 + methane, C: reverse of the exchange of groups with methane; -3.8
- Cc1cc([N+](=O)[O-])c(C(F)(F)F)s1 + water, O ⇌ Cc1ccc(C(F)(F)F)s1 + nitric acid, O[N+](=O)[O-]: reverse of the nitration of the aromatic ring with nitric acid; 23.1
- Cc1sc(C(F)(F)F)cc1[N+](=O)[O-] + water, O ⇌ Cc1ccc(C(F)(F)F)s1 + nitric acid, O[N+](=O)[O-]: reverse of the nitration of the aromatic ring with nitric acid; 27.6
- Cc1cc(Cl)c(C(F)(F)F)s1 + hydrogen chloride, Cl ⇌ Cc1ccc(C(F)(F)F)s1 + chlorine, ClCl: reverse of the chlorination of the aromatic ring; 25.8